Distorted molecules, calculated positions (Å) and forces (eV/Å, ±0.009). Atoms in the order of the SMILES, hydrogens last

# O=C=C(Cl)Cc1ccc(Cl)cc1

Energy above the relaxed shape: 0.585 eV

18
positions, forces
O 2.923 -1.681 2.868 -1.021 0.473 -1.593
C 2.503 -1.057 1.950 1.695 -0.156 2.630
C 2.204 -0.195 1.011 0.086 -1.462 0.234
Cl 2.529 1.442 1.231 0.122 0.945 0.107
C 1.584 -0.719 -0.207 -1.550 -1.189 -0.125
C 0.181 -0.191 -0.355 -1.358 -0.115 0.124
C -0.181 0.621 -1.447 1.129 0.695 0.877
C -1.395 1.226 -1.543 -2.976 -1.791 1.397
C -2.458 0.767 -0.632 2.020 1.586 -2.089
Cl -4.043 1.367 -0.828 -0.437 0.149 -0.081
C -2.146 -0.069 0.384 0.193 -1.022 1.930
C -0.828 -0.509 0.582 0.992 -0.373 -1.062
H 2.167 -0.459 -1.053 0.567 0.223 -0.974
H 1.517 -1.846 -0.164 0.310 1.075 0.045
H 0.582 1.007 -2.098 0.379 -0.324 -0.380
H -1.668 1.823 -2.381 -0.055 0.562 -0.284
H -2.890 -0.385 1.129 0.179 0.239 -0.582
H -0.576 -1.211 1.387 -0.274 0.486 -0.175

Bond to hydrogen, length, relaxed length, force on H away from its neighbour:
C5–H13 1.060 1.091 1.144
C5–H14 1.130 1.093 -1.089
C7–H15 1.075 1.082 0.383
C8–H16 1.065 1.080 0.553
C11–H17 1.099 1.080 -0.584
C12–H18 1.097 1.082 -0.502

# C#CCC(=O)O[C@@H](C=C)C=O

Energy above the relaxed shape: 0.334 eV

19
positions, forces
C -0.442 3.936 2.441 -0.012 0.008 -0.002
C 0.071 2.936 2.010 -0.044 0.012 -0.013
C 0.706 1.731 1.500 0.087 -0.278 -0.179
C -0.179 0.934 0.569 0.669 -1.139 -0.652
O -1.340 1.121 0.343 1.109 -0.487 -0.069
O 0.619 -0.160 -0.048 -1.484 3.708 2.197
C -0.217 -0.981 -0.759 0.018 -1.300 -0.704
C 0.730 -1.861 -1.510 -0.382 -0.489 -0.452
C 0.581 -2.151 -2.800 0.077 -0.079 -0.042
C -1.080 -1.836 0.161 -0.053 -0.050 -0.093
O -1.003 -1.814 1.360 0.016 0.027 0.048
H -0.905 4.814 2.818 0.017 -0.020 -0.007
H 0.979 1.063 2.319 0.009 -0.020 -0.013
H 1.630 1.968 0.972 0.005 -0.025 -0.010
H -0.883 -0.453 -1.444 0.008 0.085 -0.012
H 1.534 -2.293 -0.927 -0.018 0.029 0.022
H 1.258 -2.825 -3.303 0.020 0.036 -0.031
H -0.219 -1.717 -3.385 -0.011 -0.012 0.002
H -1.772 -2.512 -0.370 -0.032 -0.010 0.009

Bond to hydrogen, length, relaxed length, force on H away from its neighbour:
C1–H12 1.062 1.062 -0.026
C3–H13 1.092 1.092 0.005
C3–H14 1.090 1.090 0.004
C7–H15 1.092 1.092 0.044
C8–H16 1.083 1.083 -0.013
C9–H17 1.080 1.080 0.005
C9–H18 1.082 1.082 0.002
C10–H19 1.104 1.104 0.022